Electron affinities of radicals, computed (isolated molecules, 298.15 K, machine-learned potential, ±1.8 kJ/mol)

radical: anion, electron affinity (kJ/mol)
CC[C](Cl)C(N)=O: CC[C-](Cl)C(N)=O, 158.7
CCC(Cl)C([NH])=O: CCC(Cl)C([NH-])=O, 305.3